**Effects of one substituent, calculated (isolated molecules, 298.15 K, ±0.02 eV)**

**Bond dissociation enthalpy**

substituent: molecule, product, bond dissociation enthalpy (eV)
vinyl: C=CCC(=O)Nc1cccc([N+](=O)[O-])c1, [CH2]C=C + O=[C]Nc1cccc([N+](=O)[O-])c1, 3.228
ethynyl: C#CCC(=O)Nc1cccc([N+](=O)[O-])c1, C#C[CH2] + O=[C]Nc1cccc([N+](=O)[O-])c1, 3.379
cyano: N#CCC(=O)Nc1cccc([N+](=O)[O-])c1, [CH2]C#N + O=[C]Nc1cccc([N+](=O)[O-])c1, 3.452
formyl: O=CCC(=O)Nc1cccc([N+](=O)[O-])c1, [CH2]C=O + O=[C]Nc1cccc([N+](=O)[O-])c1, 3.547
methylthio: CSCC(=O)Nc1cccc([N+](=O)[O-])c1, [CH2]SC + O=[C]Nc1cccc([N+](=O)[O-])c1, 3.577
mercapto: O=C(CS)Nc1cccc([N+](=O)[O-])c1, O=[C]Nc1cccc([N+](=O)[O-])c1 + [CH2]S, 3.579
dimethylamino: CN(C)CC(=O)Nc1cccc([N+](=O)[O-])c1, [CH2]N(C)C + O=[C]Nc1cccc([N+](=O)[O-])c1, 3.615
acetyl: CC(=O)CC(=O)Nc1cccc([N+](=O)[O-])c1, [CH2]C(C)=O + O=[C]Nc1cccc([N+](=O)[O-])c1, 3.650
amino: NCC(=O)Nc1cccc([N+](=O)[O-])c1, [CH2]N + O=[C]Nc1cccc([N+](=O)[O-])c1, 3.653
acetamido: CC(=O)NCC(=O)Nc1cccc([N+](=O)[O-])c1, [CH2]NC(C)=O + O=[C]Nc1cccc([N+](=O)[O-])c1, 3.685
nitro: O=C(C[N+](=O)[O-])Nc1cccc([N+](=O)[O-])c1, O=[C]Nc1cccc([N+](=O)[O-])c1 + [CH2][N+](=O)[O-], 3.686
carboxy: O=C(O)CC(=O)Nc1cccc([N+](=O)[O-])c1, [CH2]C(=O)O + O=[C]Nc1cccc([N+](=O)[O-])c1, 3.689
chloro: O=C(CCl)Nc1cccc([N+](=O)[O-])c1, O=[C]Nc1cccc([N+](=O)[O-])c1 + [CH2]Cl, 3.717
methoxycarbonyl: COC(=O)CC(=O)Nc1cccc([N+](=O)[O-])c1, [CH2]C(=O)OC + O=[C]Nc1cccc([N+](=O)[O-])c1, 3.720
hydroxy: O=C(CO)Nc1cccc([N+](=O)[O-])c1, O=[C]Nc1cccc([N+](=O)[O-])c1 + [CH2]O, 3.747
methoxy: COCC(=O)Nc1cccc([N+](=O)[O-])c1, [CH2]OC + O=[C]Nc1cccc([N+](=O)[O-])c1, 3.755
cyclopropyl: O=C(CC1CC1)Nc1cccc([N+](=O)[O-])c1, O=[C]Nc1cccc([N+](=O)[O-])c1 + [CH2]C1CC1, 3.755
bromo: O=C(CBr)Nc1cccc([N+](=O)[O-])c1, O=[C]Nc1cccc([N+](=O)[O-])c1 + [CH2]Br, 3.759
acetoxy: CC(=O)OCC(=O)Nc1cccc([N+](=O)[O-])c1, [CH2]OC(C)=O + O=[C]Nc1cccc([N+](=O)[O-])c1, 3.771
trifluoromethyl: O=C(CC(F)(F)F)Nc1cccc([N+](=O)[O-])c1, O=[C]Nc1cccc([N+](=O)[O-])c1 + [CH2]C(F)(F)F, 3.807
carbamoyl: NC(=O)CC(=O)Nc1cccc([N+](=O)[O-])c1, [CH2]C(N)=O + O=[C]Nc1cccc([N+](=O)[O-])c1, 3.809
methyl: CCC(=O)Nc1cccc([N+](=O)[O-])c1, [CH2]C + O=[C]Nc1cccc([N+](=O)[O-])c1, 3.820
ethyl: CCCC(=O)Nc1cccc([N+](=O)[O-])c1, [CH2]CC + O=[C]Nc1cccc([N+](=O)[O-])c1, 3.845
tert-butyl: CC(C)(C)CC(=O)Nc1cccc([N+](=O)[O-])c1, [CH2]C(C)(C)C + O=[C]Nc1cccc([N+](=O)[O-])c1, 3.851
H: CC(=O)Nc1cccc([N+](=O)[O-])c1, [CH3] + O=[C]Nc1cccc([N+](=O)[O-])c1, 3.852
isopropyl: CC(C)CC(=O)Nc1cccc([N+](=O)[O-])c1, [CH2]C(C)C + O=[C]Nc1cccc([N+](=O)[O-])c1, 3.862
fluoro: O=C(CF)Nc1cccc([N+](=O)[O-])c1, O=[C]Nc1cccc([N+](=O)[O-])c1 + [CH2]F, 3.876
hydroxymethyl: O=C(CCO)Nc1cccc([N+](=O)[O-])c1, O=[C]Nc1cccc([N+](=O)[O-])c1 + [CH2]CO, 3.942
methylsulfonyl: CS(=O)(=O)CC(=O)Nc1cccc([N+](=O)[O-])c1, [CH2]S(C)(=O)=O + O=[C]Nc1cccc([N+](=O)[O-])c1, 3.963
aminomethyl: NCCC(=O)Nc1cccc([N+](=O)[O-])c1, [CH2]CN + O=[C]Nc1cccc([N+](=O)[O-])c1, 4.022

**Deprotonation enthalpy**

substituent: molecule, product, deprotonation enthalpy (eV)
carboxy: O=CCC(=O)CC(=O)O, O=CCC(=O)[CH-]C(=O)O, 13.997
nitro: O=CCC(=O)C[N+](=O)[O-], O=CCC(=O)[CH-][N+](=O)[O-], 14.020
cyano: N#CCC(=O)CC=O, N#C[CH-]C(=O)CC=O, 14.261
carbamoyl: NC(=O)CC(=O)CC=O, NC(=O)[CH-]C(=O)CC=O, 14.342
methylsulfonyl: CS(=O)(=O)CC(=O)CC=O, CS(=O)(=O)[CH-]C(=O)CC=O, 14.404
acetyl: CC(=O)CC(=O)CC=O, CC(=O)[CH-]C(=O)CC=O, 14.437
methoxycarbonyl: COC(=O)CC(=O)CC=O, COC(=O)[CH-]C(=O)CC=O, 14.484
trifluoromethyl: O=CCC(=O)CC(F)(F)F, O=CCC(=O)[CH-]C(F)(F)F, 14.723
ethynyl: C#CCC(=O)CC=O, C#C[CH-]C(=O)CC=O, 14.742
phenyl: O=CCC(=O)Cc1ccccc1, O=CCC(=O)[CH-]c1ccccc1, 14.770
vinyl: C=CCC(=O)CC=O, C=C[CH-]C(=O)CC=O, 14.818
acetamido: CC(=O)NCC(=O)CC=O, CC(=O)N[CH-]C(=O)CC=O, 14.853
mercapto: O=CCC(=O)CS, O=CCC(=O)[CH-]S, 14.951
methylthio: CSCC(=O)CC=O, CS[CH-]C(=O)CC=O, 15.020
hydroxymethyl: O=CCC(=O)CCO, O=CCC(=O)[CH-]CO, 15.069
bromo: O=CCC(=O)CBr, O=CCC(=O)[CH-]Br, 15.084
chloro: O=CCC(=O)CCl, O=CCC(=O)[CH-]Cl, 15.112
acetoxy: CC(=O)OCC(=O)CC=O, CC(=O)O[CH-]C(=O)CC=O, 15.177
hydroxy: O=CCC(=O)CO, O=CCC(=O)[CH-]O, 15.199
benzyl: O=CCC(=O)CCc1ccccc1, O=CCC(=O)[CH-]Cc1ccccc1, 15.209
aminomethyl: NCCC(=O)CC=O, NC[CH-]C(=O)CC=O, 15.259
tert-butyl: CC(C)(C)CC(=O)CC=O, CC(C)(C)[CH-]C(=O)CC=O, 15.285
fluoro: O=CCC(=O)CF, O=CCC(=O)[CH-]F, 15.329
amino: NCC(=O)CC=O, N[CH-]C(=O)CC=O, 15.334
cyclopropyl: O=CCC(=O)CC1CC1, O=CCC(=O)[CH-]C1CC1, 15.337
isopropyl: CC(C)CC(=O)CC=O, CC(C)[CH-]C(=O)CC=O, 15.354
methoxy: COCC(=O)CC=O, CO[CH-]C(=O)CC=O, 15.376
ethyl: CCCC(=O)CC=O, CC[CH-]C(=O)CC=O, 15.399
dimethylamino: CN(C)CC(=O)CC=O, CN(C)[CH-]C(=O)CC=O, 15.405
methyl: CCC(=O)CC=O, C[CH-]C(=O)CC=O, 15.460
H: CC(=O)CC=O, [CH2-]C(=O)CC=O, 15.467